## Computed tautomeric equilibria (isolated molecules, 298.15 K, from a machine-learned potential, ±2 kJ/mol)

tautomer A: tautomer B | ΔH (A to B) (kJ/mol) | ΔG (A to B) (kJ/mol) | B at equilibrium (%)
CSc1cnccc1C(=N)O: CSc1cnccc1C(N)=O | -50.8 | -51.8 | >99
C=C(O)N=c1cc[nH]cc1SC: CSc1cnccc1NC(C)=O | -150.2 | -153.8 | >99
CSc1c[nH]ccc1=NC(C)=O: CSc1cnccc1NC(C)=O | -77.6 | -78.4 | >99
C=C(O)Nc1ccncc1SC: CSc1cnccc1NC(C)=O | -99.1 | -102.0 | >99
CSc1cnccc1N=C(C)O: CSc1cnccc1NC(C)=O | -47.2 | -49.5 | >99
C=C(O)Oc1ccncc1SC: CSc1cnccc1OC(C)=O | -111.0 | -109.5 | >99
Cc1ccncc1C(=N)O: Cc1ccncc1C(N)=O | -50.5 | -51.7 | >99